# Isomers (calculated, isolated molecules, 298.15 K)

## C10H13N7O2S (±1.3 kJ/mol)

isomer: relative enthalpy (kJ/mol)
C[C@@H](COc1conn1)N1c2nn[nH]c2[C@H]2NCS[C@H]21: 0
C[C@@H](COc1conn1)N1c2nn[nH]c2[C@@H]2NCS[C@@H]21: 11
C[C@@H](COc1conn1)N1c2nn[nH]c2[C@@H]2NCS[C@H]21: 71
C[C@@H](COc1conn1)N1c2nn[nH]c2[C@H]2NCS[C@@H]21: 71

## C13H18O2 (±1 kJ/mol)

OCC[C@@H]1CC[C@@H](Oc2ccccc2)C1: 0
OCC[C@@H]1CC[C@H](Oc2ccccc2)C1: 0

## C5H8ClNOS (±1.7 kJ/mol)

O=C1C[C@@H](Cl)CCN1S: 0
O=C1C[C@@H](S)CCN1Cl: 68

## C6H9BO3 (±1.9 kJ/mol)

O=C[C@@H]1CCC=C1B(O)O: 0
O=C/C(=C/B(O)O)C1CC1: 101

## C10H13O2PS (±3 kJ/mol)

CP(C)CC(=O)C(=O)Cc1cccs1: 0
CP(C)/C(O)=C/C(=O)Cc1cccs1: 1
CP(C)C(=O)/C=C\[C@@H](O)c1cccs1: 73

## C9H14N2 (±2 kJ/mol)

CCc1nccc(C(C)C)n1: 0
CCc1cnc(C(C)C)nc1: 12
c1n[nH]c2c1CCCCCC2: 64
NCCNCc1ccccc1: 64
CN(C)CNc1ccccc1: 86

## C10H20N4O4S (±1.2 kJ/mol)

CC(=O)[C@@H]1COC[C@]1(NN)NS(=O)(=O)[C@H]1CCCN1: 0
CC(=O)[C@@H]1COC[C@@]1(NN)NS(=O)(=O)[C@H]1CCCN1: 10
CC(=O)[C@@H]1COC[C@]1(NN)NS(=O)(=O)[C@@H]1CCCN1: 11
CC(=O)[C@@H]1COC[C@@]1(NN)NS(=O)(=O)[C@@H]1CCCN1: 11

## C7H15O6PS (±3 kJ/mol)

COP(=O)(OC)OC/C=C/CS(C)(=O)=O: 0
COP(=O)(OC)[C@@H]1C[C@H](S(C)(=O)=O)CO1: 48